**Reaction enthalpies from bond strengths (calculated, gas phase, 298.15 K, bond dissociation enthalpies in kcal/mol, from a machine-learned potential, ±0.6 kcal/mol)**

O=P(O)(O)OP(=O)(O)OCC(F)F + chloromethane, CCl -> methane, C + O=P(O)(O)OP(=O)(O)OC(Cl)C(F)F
Broken: H-C in O=P(O)(O)OP(=O)(O)OCC(F)F 101.2, C-Cl in chloromethane, CCl 83.6
Formed: H-C in methane, C 104.7, C-Cl in O=P(O)(O)OP(=O)(O)OC(Cl)C(F)F 82.0
ΔH = 184.8 - 186.7 = -1.9 kcal/mol

NC(=O)c1cc(O)ccn1 + hydrogen, [H][H] -> O=Cc1cc(O)ccn1 + ammonia, N
Broken: C-N in NC(=O)c1cc(O)ccn1 105.7, H-H in hydrogen, [H][H] 104.1
Formed: C-H in O=Cc1cc(O)ccn1 93.8, N-H in ammonia, N 107.2
ΔH = 209.8 - 201.0 = 8.8 kcal/mol

C#CCC1OC1c1ccccc1 + chloromethane, CCl -> methane, C + C#CCC1(Cl)OC1c1ccccc1
Broken: H-C in C#CCC1OC1c1ccccc1 103.8, C-Cl in chloromethane, CCl 83.6
Formed: H-C in methane, C 104.7, C-Cl in C#CCC1(Cl)OC1c1ccccc1 89.1
ΔH = 187.4 - 193.8 = -6.4 kcal/mol